Calculated isomers (gas phase, 298.15 K, ±0.009 eV)

C13H17F3NP

{"isomer": "CN(/C=C/P(C)C)Cc1ccc(C(F)(F)F)cc1", "relative_enthalpy_ev": 0.000}
{"isomer": "CN(/C=C\\P(C)C)Cc1ccc(C(F)(F)F)cc1", "relative_enthalpy_ev": 0.148}

C6H8O2

{"isomer": "C#C/C=C(\\O)CCO", "relative_enthalpy_ev": 0.000}
{"isomer": "C#C/C=C(/O)CCO", "relative_enthalpy_ev": 0.054}

C9H9BrO

{"isomer": "BrCO/C=C\\c1ccccc1", "relative_enthalpy_ev": 0.000}
{"isomer": "BrCO/C=C/c1ccccc1", "relative_enthalpy_ev": 0.000}